# Bonds broken and formed (computed, gas phase, 298.15 K, bond dissociation enthalpies in kJ/mol, ±2 kJ/mol)

COC(=O)C(C)CCOC(C)=O + bromine, BrBr -> bromomethane, CBr + COC(=O)C(Br)CCOC(C)=O
Broken: C-C in COC(=O)C(C)CCOC(C)=O 346.8, Br-Br in bromine, BrBr 192.5
Formed: C-Br in bromomethane, CBr 293.5, C-Br in COC(=O)C(Br)CCOC(C)=O 257.2
ΔH = 539.3 - 550.7 = -11.4 kJ/mol